**Computed conformers (isolated molecules, atoms numbered as in the SMILES, hydrogens last, from a machine-learned potential, ±0.004 eV)**

**OCc1cccc(OCC2CC2)c1**

{"conformer": "1", "shape": "H14-O1-C2-C3 -55°; O1-C2-C3-C4 133°; C6-C7-O8-C9 177°; C7-O8-C9-C10 -178°; O8-C9-C10-C11 -153°", "relative_energy_ev": 0.000}
{"conformer": "2", "shape": "H14-O1-C2-C3 -52°; O1-C2-C3-C4 -57°; C6-C7-O8-C9 0°; C7-O8-C9-C10 -180°; O8-C9-C10-C11 82°", "relative_energy_ev": 0.015}
{"conformer": "3", "shape": "H14-O1-C2-C3 53°; O1-C2-C3-C4 50°; C6-C7-O8-C9 -1°; C7-O8-C9-C10 -177°; O8-C9-C10-C11 -35°", "relative_energy_ev": 0.039}
{"conformer": "4", "shape": "H14-O1-C2-C3 -56°; O1-C2-C3-C4 -36°; C6-C7-O8-C9 179°; C7-O8-C9-C10 -180°; O8-C9-C10-C11 -36°", "relative_energy_ev": 0.046}
{"conformer": "5", "shape": "H14-O1-C2-C3 174°; O1-C2-C3-C4 -26°; C6-C7-O8-C9 3°; C7-O8-C9-C10 178°; O8-C9-C10-C11 82°", "relative_energy_ev": 0.065}

**COC(=O)c1cc(NC(C)=O)n[nH]1**

{"conformer": "1", "shape": "C1-O2-C3-O4 0°; O2-C3-C5-C6 0°; C6-C7-N8-C9 1°; C7-N8-C9-C10 179°", "relative_energy_ev": 0.000}
{"conformer": "2", "shape": "C1-O2-C3-O4 0°; O2-C3-C5-C6 180°; C6-C7-N8-C9 2°; C7-N8-C9-C10 179°", "relative_energy_ev": 0.056}
{"conformer": "3", "shape": "C1-O2-C3-O4 0°; O2-C3-C5-C6 0°; C6-C7-N8-C9 -1°; C7-N8-C9-C10 0°", "relative_energy_ev": 0.153}
{"conformer": "4", "shape": "C1-O2-C3-O4 0°; O2-C3-C5-C6 0°; C6-C7-N8-C9 180°; C7-N8-C9-C10 0°", "relative_energy_ev": 0.160}
{"conformer": "5", "shape": "C1-O2-C3-O4 0°; O2-C3-C5-C6 -180°; C6-C7-N8-C9 -1°; C7-N8-C9-C10 0°", "relative_energy_ev": 0.187}

**COC(=O)c1ccccc1O[C@@H](C)SC**

{"conformer": "1", "shape": "C1-O2-C3-O4 1°; O2-C3-C5-C6 24°; C9-C10-O11-C12 98°; C10-O11-C12-C13 160°; O11-C12-S14-C15 -65°", "relative_energy_ev": 0.000}
{"conformer": "2", "shape": "C1-O2-C3-O4 1°; O2-C3-C5-C6 24°; C9-C10-O11-C12 99°; C10-O11-C12-C13 177°; O11-C12-S14-C15 91°", "relative_energy_ev": 0.020}
{"conformer": "3", "shape": "C1-O2-C3-O4 0°; O2-C3-C5-C6 154°; C9-C10-O11-C12 110°; C10-O11-C12-C13 173°; O11-C12-S14-C15 88°", "relative_energy_ev": 0.042}
{"conformer": "4", "shape": "C1-O2-C3-O4 2°; O2-C3-C5-C6 -148°; C9-C10-O11-C12 -10°; C10-O11-C12-C13 88°; O11-C12-S14-C15 63°", "relative_energy_ev": 0.091}
{"conformer": "5", "shape": "C1-O2-C3-O4 1°; O2-C3-C5-C6 20°; C9-C10-O11-C12 101°; C10-O11-C12-C13 161°; O11-C12-S14-C15 157°", "relative_energy_ev": 0.095}

**C=C[C@@H]1CCN(C#N)C(=O)C1**

{"conformer": "1", "shape": "C1-C2-C3-C4 119°", "relative_energy_ev": 0.000}
{"conformer": "2", "shape": "C1-C2-C3-C4 -121°", "relative_energy_ev": 0.012}
{"conformer": "3", "shape": "C1-C2-C3-C4 3°", "relative_energy_ev": 0.028}
{"conformer": "4", "shape": "C1-C2-C3-C4 -112°", "relative_energy_ev": 0.050}
{"conformer": "5", "shape": "C1-C2-C3-C4 -21°", "relative_energy_ev": 0.085}